# Tautomers, calculated (gas phase, 298.15 K, ±0.7 kcal/mol)

| tautomer A | tautomer B | ΔH (A to B) (kcal/mol) | ΔG (A to B) (kcal/mol) |
| --- | --- | --- | --- |
| CC(C=CO)CN(C)C | CC(CC=O)CN(C)C | -10.2 | -10.4 |
| C=C(O)OC1CCN(O)C1 | CC(=O)OC1CCN(O)C1 | -25.9 | -26.7 |
| C=CC(N=C(C)O)OC=CCC | C=CC(NC(C)=O)OC=CCC | -12.0 | -13.3 |
| C=CC(NC(=C)O)OC=CCC | C=CC(NC(C)=O)OC=CCC | -26.4 | -27.3 |
| CC(=O)Oc1cccc2c1=NC(C(=O)O)C=2 | CC(=O)Oc1cccc2cc(C(=O)O)[nH]c12 | -32.7 | -32.6 |
| CC(=O)Oc1cccc2c1=NC(=C(O)O)C=2 | CC(=O)Oc1cccc2cc(C(=O)O)[nH]c12 | -32.1 | -32.3 |
| C=C(O)Oc1cccc2cc(C(=O)O)[nH]c12 | CC(=O)Oc1cccc2cc(C(=O)O)[nH]c12 | -24.3 | -24.7 |
| C=C(O)Oc1cccc2c1=NC(=C(O)O)C=2 | CC(=O)Oc1cccc2cc(C(=O)O)[nH]c12 | -56.7 | -57.5 |
| CC=C1C=CC=NC1=S | C=Cc1cccnc1S | -20.4 | -20.1 |
| C=Cc1ccc[nH]c1=S | C=Cc1cccnc1S | -1.0 | -1.4 |
| C=CC(OC(O)=Cc1ccncc1)[N+](=O)[O-] | C=CC(OC(=O)Cc1ccncc1)[N+](=O)[O-] | -20.4 | -20.7 |
| C=CC(OC(O)=Cc1ccncc1)=[N+]([O-])O | C=CC(OC(=O)Cc1ccncc1)[N+](=O)[O-] | -30.5 | -30.3 |
| C=CC(OC(=O)C=C1C=CNC=C1)[N+](=O)[O-] | C=CC(OC(=O)Cc1ccncc1)[N+](=O)[O-] | -8.8 | -8.9 |
| C=CC(OC(=O)C=C1C=CNC=C1)=[N+]([O-])O | C=CC(OC(=O)Cc1ccncc1)[N+](=O)[O-] | -20.0 | -20.0 |